Computed reaction thermochemistry (gas phase, 298.15 K, machine-learned potential, ±3 kJ/mol)

reaction: type; ΔH (kJ/mol); Gibbs energy of reaction (kJ/mol)
O=C(O)c1ccc(-c2ccccc2)o1 + O[N+](=O)[O-] → O=C(O)c1cc([N+](=O)[O-])c(-c2ccccc2)o1 + O: nitration of the aromatic ring with nitric acid; -97.1; -90.7
O=C(O)c1ccc(-c2ccccc2)o1 + ClCl → O=C(O)c1ccc(-c2ccccc2Cl)o1 + Cl: chlorination of the aromatic ring; -113.7; -110.0
O=C(O)c1ccc(Br)o1 + O[N+](=O)[O-] → O=C(O)c1cc([N+](=O)[O-])c(Br)o1 + O: nitration of the aromatic ring with nitric acid; -95.4; -90.1
O=C(O)c1ccc(Br)o1 + CO → COC(=O)c1ccc(Br)o1 + O: esterification with methanol; -21.6; -17.1